Effects of one substituent, computed (isolated molecules, 298.15 K, machine-learned potential, ±0.5 kcal/mol):

Bond dissociation enthalpy

{"substituent": "azidocarbonyl", "molecule": "CCCc1cccc(C(=O)N=[N+]=[N-])c1", "product": "CCCc1[c]ccc(C(=O)N=[N+]=[N-])c1 + [H]", "bond_dissociation_enthalpy_kcal_per_mol": 112.7}
{"substituent": "carboxymethyl", "molecule": "CCCc1cccc(CC(=O)O)c1", "product": "CCCc1[c]ccc(CC(=O)O)c1 + [H]", "bond_dissociation_enthalpy_kcal_per_mol": 112.8}
{"substituent": "bromo", "molecule": "CCCc1cccc(Br)c1", "product": "CCCc1[c]ccc(Br)c1 + [H]", "bond_dissociation_enthalpy_kcal_per_mol": 113.2}
{"substituent": "methoxy", "molecule": "CCCc1cccc(OC)c1", "product": "CCCc1[c]ccc(OC)c1 + [H]", "bond_dissociation_enthalpy_kcal_per_mol": 113.5}
{"substituent": "dimethylamino", "molecule": "CCCc1cccc(N(C)C)c1", "product": "CCCc1[c]ccc(N(C)C)c1 + [H]", "bond_dissociation_enthalpy_kcal_per_mol": 113.6}

Proton affinity

{"substituent": "hydroxy", "molecule": "COC(=O)OCO", "product": "C[OH+]C(=O)OCO", "proton_affinity_kcal_per_mol": 174.1}
{"substituent": "propargyl", "molecule": "C#CCCOC(=O)OC", "product": "C#CCCOC(=O)[OH+]C", "proton_affinity_kcal_per_mol": 177.3}
{"substituent": "oxiranyl", "molecule": "COC(=O)OCC1CO1", "product": "C[OH+]C(=O)OCC1CO1", "proton_affinity_kcal_per_mol": 178.0}
{"substituent": "2-thienyl", "molecule": "COC(=O)OCc1cccs1", "product": "C[OH+]C(=O)OCc1cccs1", "proton_affinity_kcal_per_mol": 179.8}
{"substituent": "trimethylsilyl", "molecule": "COC(=O)OC[Si](C)(C)C", "product": "C[OH+]C(=O)OC[Si](C)(C)C", "proton_affinity_kcal_per_mol": 180.9}

{"substituent": "cyano", "molecule": "N#CC(O)C(=O)OCCO", "product": "N#CC(O)C(=O)[OH+]CCO", "proton_affinity_kcal_per_mol": 175.4}
{"substituent": "H", "molecule": "O=C(CO)OCCO", "product": "O=C(CO)[OH+]CCO", "proton_affinity_kcal_per_mol": 186.7}
{"substituent": "methoxy", "molecule": "COC(O)C(=O)OCCO", "product": "COC(O)C(=O)[OH+]CCO", "proton_affinity_kcal_per_mol": 186.8}
{"substituent": "methylthio", "molecule": "CSC(O)C(=O)OCCO", "product": "CSC(O)C(=O)[OH+]CCO", "proton_affinity_kcal_per_mol": 187.9}
{"substituent": "benzyl", "molecule": "O=C(OCCO)C(O)Cc1ccccc1", "product": "O=C([OH+]CCO)C(O)Cc1ccccc1", "proton_affinity_kcal_per_mol": 191.6}